Electron affinities of radicals (computed, isolated molecules, 298.15 K, ±1.9 kJ/mol)

| radical | anion | electron affinity (kJ/mol) |
| --- | --- | --- |
| CP(C)[CH]S(N)(=O)=O | CP(C)[CH-]S(N)(=O)=O | 227.7 |
| CP(C)CS([NH])(=O)=O | CP(C)CS([NH-])(=O)=O | 326.9 |
| [O]B(O)C1=CC(=O)C=CC1=O | O=C1C=CC(=O)C(B([O-])O)=C1 | 343.1 |